# Reaction enthalpies from bond strengths (computed, isolated molecules, 298.15 K, bond dissociation enthalpies in kJ/mol, ±3 kJ/mol)

COCC(=O)Nc1cccc(NC(C)=O)c1 + hydrogen bromide, Br → COCC(=O)Nc1cccc(Br)c1 + acetamide, CC(N)=O; broken C-N in COCC(=O)Nc1cccc(NC(C)=O)c1 462.4, Br-H in hydrogen bromide, Br 364.7; formed C-Br in COCC(=O)Nc1cccc(Br)c1 343.0, N-H in acetamide, CC(N)=O 466.9; ΔH 827.1 - 809.9 = 17.2 kJ/mol

COCC(=O)Nc1cccc(S(C)(=O)=O)c1 + chloromethane, CCl → dimethyl ether, COC + CS(=O)(=O)c1cccc(NC(=O)CCl)c1; broken O-C in COCC(=O)Nc1cccc(S(C)(=O)=O)c1 350.6, C-Cl in chloromethane, CCl 349.7; formed O-C in dimethyl ether, COC 349.5, C-Cl in CS(=O)(=O)c1cccc(NC(=O)CCl)c1 334.8; ΔH 700.3 - 684.3 = 16.0 kJ/mol